## Enthalpies of isomers, calculated (isolated molecules, 298.15 K)

### C17H23N3O3S (±1.4 kJ/mol)

isomer: ΔH relative to the lowest isomer listed (kJ/mol)
CC[C@@H]1C[C@@H](S)N[C@@H](C)[C@@H]1NC(=O)c1cc(OC)cc2cnoc12: 21
CC[C@@H]1C[C@H](S)N[C@H](C)[C@@H]1NC(=O)c1cc(OC)cc2cnoc12: 0

### C8H16NP (±0.8 kJ/mol)

C=CCC/C(=N/C)P(C)C: 3
C=CCC/C(=N\C)P(C)C: 0

### C8H10F3NO (±2 kJ/mol)

C#CC/C=C/N(C)COC(F)(F)F: 224
C#CCC/N=C(\CC(F)(F)F)OC: 187
NC/C=C/C=C/C=C\OC(F)(F)F: 126
O=C(CC1CCC1)/N=C/C(F)(F)F: 107
CC(C)c1c[nH]c(OC(F)(F)F)c1: 0

### C10H11NS (±0.9 kJ/mol)

C=C(/C=C\S)c1ccc(N)cc1: 3
C=C(/C=C/S)c1ccc(N)cc1: 0

### C11H18N10OS (±1.4 kJ/mol)

C=Cn1nnnc1[C@@H](C)[C@@](NC)(NC(=O)c1nnns1)[C@@H](C)N: 19
C=Cn1nnnc1[C@@H](C)[C@](NC)(NC(=O)c1nnns1)[C@@H](C)N: 8
C=Cn1nnnc1[C@@H](C)[C@](NC)(NC(=O)c1nnns1)[C@H](C)N: 5
C=Cn1nnnc1[C@@H](C)[C@@](NC)(NC(=O)c1nnns1)[C@H](C)N: 0

### C10H12N8OS (±4 kJ/mol)

C[C@@H](c1nnno1)c1cc(S)[nH]c1CCc1nnn[nH]1: 179
O=C(N[C@@H]1NCCc2nncnc2CS1)c1ncn[nH]1: 0

### C14H13NO2S2 (±3 kJ/mol)

C#Cc1cc(S(C)(=O)=O)c(Nc2ccc(C)cc2)s1: 244
O=C(O[C@@H]1C[C@@H](S)c2cscc2N1)c1ccccc1: 0

### C9H8F2N2O3 (±3 kJ/mol)

O=N[C@@H](CC(F)F)c1ccc([N+](=O)[O-])cc1: 582
C=COC[C@@H](F)c1cnc(C(=O)O)c(F)n1: 218
NC(=O)C(F)(F)c1ccc(NOC=O)cc1: 208
CC(=O)Nc1ccc(C(F)F)c(C(=O)O)n1: 0